## Vibrations, computed (isolated molecules, harmonic)

### CP(C)[C@@H]1C(=O)NC(=O)[C@H]1Br, C6H9BrNO2P

Frequencies (harmonic, cm-1): 42, 45, 118, 132, 162, 170, 194, 201, 240, 244, 281, 325, 404, 530, 588, 608, 644, 662, 683, 691, 731, 790, 802, 840, 883, 900, 916, 957, 976, 1053, 1144, 1200, 1204, 1249, 1283, 1323, 1337, 1356, 1373, 1464, 1468, 1482, 1482, 1797, 1842, 3027, 3037, 3113, 3117, 3122, 3126, 3136, 3138, 3624
Zero-point energy: 4.045 eV
Entropy at 298.15 K (vibrations below 60 cm^-1 counted as 60): 461.8 J/(mol K)
Rotational constants (GHz): 1.079, 0.465, 0.422

### C=CCC1=CCC[C@@H]1CO, C9H14O

Frequencies (harmonic, cm-1): 37, 72, 97, 121, 166, 212, 264, 295, 351, 375, 411, 490, 561, 601, 729, 749, 778, 835, 863, 906, 913, 936, 941, 951, 1002, 1006, 1022, 1042, 1094, 1112, 1120, 1174, 1185, 1204, 1233, 1255, 1290, 1303, 1317, 1328, 1334, 1338, 1378, 1388, 1430, 1456, 1478, 1485, 1506, 1519, 1687, 1698, 3001, 3023, 3039, 3043, 3062, 3072, 3078, 3094, 3114, 3141, 3151, 3178, 3236, 3791
Zero-point energy: 5.769 eV
Entropy at 298.15 K (vibrations below 60 cm^-1 counted as 60): 421.4 J/(mol K)
Rotational constants (GHz): 1.984, 0.936, 0.795

### C#CC[C@@H](O)[C@@H](O)CC(C)C, C9H16O2

Frequencies (harmonic, cm-1): 5, 63, 82, 119, 126, 176, 201, 239, 254, 289, 311, 345, 369, 386, 400, 412, 468, 483, 526, 563, 643, 662, 703, 812, 853, 870, 926, 940, 973, 978, 987, 1032, 1076, 1086, 1097, 1150, 1164, 1220, 1230, 1254, 1264, 1298, 1315, 1337, 1370, 1378, 1387, 1401, 1412, 1428, 1438, 1460, 1474, 1479, 1491, 1501, 1513, 1516, 2171, 3007, 3013, 3020, 3024, 3031, 3038, 3060, 3072, 3104, 3108, 3110, 3111, 3127, 3462, 3793, 3795
Zero-point energy: 6.446 eV
Entropy at 298.15 K (vibrations below 60 cm^-1 counted as 60): 468.9 J/(mol K)
Rotational constants (GHz): 2.438, 0.490, 0.479

### C#CC[C@@H](O)[C@H](O)CC(C)C, C9H16O2

Frequencies (harmonic, cm-1): 34, 45, 100, 110, 130, 145, 223, 236, 257, 310, 327, 342, 362, 390, 398, 419, 454, 458, 522, 574, 646, 666, 696, 824, 853, 875, 900, 933, 968, 975, 999, 1011, 1092, 1109, 1120, 1150, 1181, 1205, 1231, 1264, 1266, 1294, 1324, 1326, 1365, 1377, 1386, 1404, 1412, 1421, 1430, 1455, 1476, 1479, 1495, 1501, 1511, 1520, 2172, 2993, 3012, 3022, 3025, 3052, 3061, 3068, 3079, 3094, 3102, 3108, 3109, 3118, 3461, 3774, 3791
Zero-point energy: 6.448 eV
Entropy at 298.15 K (vibrations below 60 cm^-1 counted as 60): 468.6 J/(mol K)
Rotational constants (GHz): 1.548, 0.629, 0.550

### COc1cccc(N(C)[C@@]2(OC)CCN[C@@H]2CN)c1C(=O)O, C15H23N3O4

Frequencies (harmonic, cm-1): 35, 43, 52, 60, 72, 84, 95, 111, 113, 136, 155, 171, 189, 199, 205, 216, 234, 256, 274, 286, 292, 307, 325, 343, 348, 372, 382, 450, 464, 473, 548, 555, 577, 586, 607, 612, 635, 656, 673, 704, 753, 764, 768, 796, 818, 848, 858, 899, 902, 912, 936, 960, 992, 999, 1013, 1044, 1055, 1077, 1089, 1110, 1118, 1124, 1135, 1142, 1160, 1171, 1183, 1186, 1187, 1195, 1206, 1213, 1220, 1228, 1234, 1251, 1270, 1300, 1314, 1319, 1331, 1342, 1365, 1372, 1394, 1402, 1424, 1452, 1470, 1475, 1480, 1486, 1503, 1504, 1507, 1508, 1512, 1513, 1519, 1524, 1526, 1534, 1637, 1639, 1642, 1815, 2989, 3012, 3018, 3025, 3032, 3073, 3080, 3082, 3093, 3095, 3097, 3109, 3130, 3142, 3157, 3162, 3188, 3223, 3228, 3482, 3569, 3573, 3751
Zero-point energy: 10.404 eV
Entropy at 298.15 K (vibrations below 60 cm^-1 counted as 60): 648.3 J/(mol K)
Rotational constants (GHz): 0.497, 0.208, 0.191

### CP(C)C=C=CCC(F)F, C7H11F2P

Frequencies (harmonic, cm-1): 32, 38, 53, 98, 126, 193, 198, 210, 238, 260, 282, 324, 389, 472, 519, 560, 582, 675, 712, 723, 739, 829, 883, 884, 892, 920, 968, 984, 1092, 1106, 1135, 1157, 1232, 1255, 1308, 1314, 1328, 1397, 1425, 1436, 1464, 1464, 1474, 1477, 1479, 2005, 3026, 3030, 3060, 3095, 3117, 3120, 3125, 3127, 3134, 3136, 3158
Zero-point energy: 4.492 eV
Entropy at 298.15 K (vibrations below 60 cm^-1 counted as 60): 463.7 J/(mol K)
Rotational constants (GHz): 2.181, 0.436, 0.418